Reaction energies (calculated, isolated molecules, 298.15 K, ±0.017 to 0.04 eV)

reaction: type, heat of reaction (eV), ΔG (eV), log10 K
- CN(C)c1cc2cccc(S)c2[nH]1 + ClCl (chlorine) ⇌ CN(C)c1cc2c(Cl)ccc(S)c2[nH]1 + Cl (hydrogen chloride): chlorination of the aromatic ring, -1.325, -1.303, 22.0
- C[Si](C)(C)CSC(=O)CC(=O)O + CO (methanol) ⇌ COC(=O)CC(=O)SC[Si](C)(C)C + O (water): esterification with methanol, -0.217, -0.177, 3.0
- CC[SiH3] + ClCl (chlorine) ⇌ [SiH3]CCCl + Cl (hydrogen chloride): chlorination of a saturated carbon, -1.254, -1.242, 21.0
- O=[N+]([O-])c1c[nH]c2cc(C3CC3)ccc12 + 3 [H][H] (hydrogen) ⇌ Nc1c[nH]c2cc(C3CC3)ccc12 + 2 O (water): reduction of the nitro group with hydrogen, -4.496, -4.390, 74.2
- CNC(=O)c1nnc(C=O)nc1C#N + O (water) ⇌ CN (methylamine) + N#Cc1nc(C=O)nnc1C(=O)O: hydrolysis of the C(=O)-N bond, 0.567, 0.544, -9.2
- Cc1cccc2cc(C3CC3)[nH]c12 + [H][H] (hydrogen) ⇌ CCCc1cc2cccc(C)c2[nH]1: opening of the three-membered ring with hydrogen, -1.554, -1.226, 20.7
- FC(F)C1CCC(Cl)C1 ⇌ FC(F)C1CC=CC1 + Cl (hydrogen chloride): loss of hydrogen chloride, 0.633, 0.155, -2.6
- C#CN1CCC(F)CC1 + ClCl (chlorine) ⇌ C#CN1CCC(F)(Cl)CC1 + Cl (hydrogen chloride): chlorination of a saturated carbon, -1.424, -1.379, 23.3
- CC(=O)OCCc1cccc(S(C)(=O)=O)c1 + ClCl (chlorine) ⇌ CC(=O)OCCc1cccc(S(=O)(=O)CCl)c1 + Cl (hydrogen chloride): chlorination of a saturated carbon, -0.958, -0.962, 16.3
- OCC1CCCCCS1 ⇌ C=C1CCCCCS1 + O (water): loss of water, 0.337, -0.165, 2.8
- CSC1CCC1=O + CO (methanol) ⇌ COC1(O)CCC1SC: addition of methanol to the carbonyl group, -0.516, 0.057, -1.0
- CS(=O)N(C(=O)O)c1cccs1 + ClCl (chlorine) ⇌ CS(=O)N(C(=O)O)c1cc(Cl)cs1 + Cl (hydrogen chloride): chlorination of the aromatic ring, -1.174, -1.149, 19.4